# Reaction energies, computed (gas phase, 298.15 K, from a machine-learned potential, ±2 kJ/mol)

reaction: type; heat of reaction (kJ/mol); Gibbs energy of reaction (kJ/mol)
- C=Cc1ccon1 -> C#Cc1ccon1 + hydrogen ([H][H]): reverse of the hydrogenation of the C#C bond to C=C; 187; 150
- C#Cc1nocc1[N+](=O)[O-] + water (O) -> C#Cc1ccon1 + nitric acid (O[N+](=O)[O-]): reverse of the nitration of the aromatic ring with nitric acid; 89; 84
- C#Cc1cc(Cl)on1 + hydrogen chloride (Cl) -> C#Cc1ccon1 + chlorine (ClCl): reverse of the chlorination of the aromatic ring; 107; 105
- C#Cc1nocc1Cl + hydrogen chloride (Cl) -> C#Cc1ccon1 + chlorine (ClCl): reverse of the chlorination of the aromatic ring; 99; 98
- COCC1CC(O)(Br)C1 -> COCC1C=C(Br)C1 + water (O): reverse of the addition of water to the C=C bond; 76; 28
- COCC1CC(Br)C1Cl -> COCC1C=C(Br)C1 + hydrogen chloride (Cl): reverse of the addition of hydrogen chloride to the C=C bond; 87; 41
- COCC1CC(Br)(Br)C1Br -> COCC1C=C(Br)C1 + bromine (BrBr): reverse of the addition of bromine to the C=C bond; 127; 77
- COCC1CC(Br)C1Br -> COCC1C=C(Br)C1 + hydrogen bromide (Br): reverse of the addition of hydrogen bromide to the C=C bond; 91; 43